## Electron affinities of radicals, calculated (isolated molecules, 298.15 K, ±2 kJ/mol)

| radical | anion | electron affinity (kJ/mol) |
| --- | --- | --- |
| [NH]C=C=CCC(N)=O | [NH-]C=C=CCC(N)=O | 186.2 |
| NC=C=C[CH]C(N)=O | NC=C=C[CH-]C(N)=O | 169.8 |
| [NH]C(=O)CC=C=CN | [NH-]C(=O)CC=C=CN | 288.2 |
| [NH]c1ccsn1 | [NH-]c1ccsn1 | 185.1 |
| [C]#Cc1cnc(S)nc1 | [C-]#Cc1cnc(S)nc1 | 352.2 |
| C#Cc1cnc([S])nc1 | C#Cc1cnc([S-])nc1 | 292.9 |
| [CH2]C(=O)CCCCC=O | [CH2-]C(=O)CCCCC=O | 196.8 |
| CC(=O)[CH]CCCC=O | CC(=O)[CH-]CCCC=O | 189.8 |
| CC(=O)CCC[CH]C=O | CC(=O)CCC[CH-]C=O | 183.4 |